Bonds broken and formed, computed (isolated molecules, 298.15 K, bond dissociation enthalpies in kcal/mol, machine-learned potential, ±0.5 kcal/mol)

CC(C)c1ccc(F)cn1 + chlorine (ClCl) -> CC(C)c1ncc(F)cc1Cl + hydrogen chloride (Cl): ΔH -27.6 kcal/mol
  broken: C-H in CC(C)c1ccc(F)cn1 112.7, Cl-Cl in chlorine (ClCl) 57.8
  formed: C-Cl in CC(C)c1ncc(F)cc1Cl 95.1, H-Cl in hydrogen chloride (Cl) 103.0